## Wheel of single atoms of B and N, B16N10, computed

Start (Å):
B (4.22, 1.57, 0.02); N (3.53, 2.91, 0.05); B (2.32, 4.09, -0.03); B (0.74, 4.56, 0.05); B (-0.81, 4.47, 0.01); B (-2.34, 4.17, -0.08); N (-3.56, 3.00, -0.00); B (-4.35, 1.56, 0.04); N (-4.88, -0.03, -0.00); B (-4.42, -1.55, 0.01); B (-3.58, -2.98, 0.06); B (-2.36, -4.11, -0.03); N (-0.73, -4.54, 0.04); N (0.83, -4.48, -0.13); N (2.39, -4.17, -0.14); B (3.64, -2.92, 0.04); B (4.30, -1.68, 0.03); B (-3.26, 0.01, -0.04); B (-1.58, -0.04, 0.00); B (0.01, 0.01, -0.10); B (1.63, -0.03, 0.05); N (3.13, 0.04, 0.08); B (-0.06, -3.14, 0.04); N (0.02, -1.48, -0.08); N (0.02, 1.60, 0.01); N (0.03, 3.27, 0.09)

Relaxed: B16N10
Energy released: 3935 kJ/mol, ±2%

Relaxed positions (Å):
B (4.20, 1.85, 0.01); N (3.24, 2.87, 0.04); B (2.05, 3.26, 0.04); B (0.42, 3.20, 0.03); B (-1.15, 3.17, 0.03); B (-2.77, 3.26, 0.02); N (-4.03, 2.98, 0.03); B (-4.20, 1.64, 0.04); N (-4.16, 0.34, 0.05); B (-4.52, -1.02, 0.08); B (-3.63, -2.21, 0.09); B (-2.44, -3.26, 0.06); N (-1.24, -3.67, 0.02); N (1.24, -3.59, -0.11); N (2.30, -3.01, -0.13); B (3.08, -1.92, -0.13); B (4.19, -0.84, -0.10); B (-2.89, -0.71, 0.05); B (-1.21, -0.47, 0.01); B (0.84, -0.31, -0.02); B (2.54, -0.31, -0.05); N (3.79, 0.49, -0.03); B (-0.07, -2.90, -0.03); N (-0.09, -1.44, -0.02); N (-0.28, 0.68, -0.01); N (-0.35, 2.01, 0.01)